A relaxed molecule, computed positions (Å). Atoms in no particular order

Positions:
H1 -3.870 -1.558 0.022
C2 -3.487 -0.562 -0.188
H3 0.417 1.741 0.060
H4 2.495 1.740 1.598
C5 1.273 0.093 1.995
O6 2.002 -0.500 2.953
C7 0.040 -0.461 -1.422
H8 2.201 -0.837 -2.435
H9 -3.203 -0.082 0.746
O10 2.350 -0.092 -1.847
C11 1.178 0.197 -1.187
C12 -2.339 -0.685 -1.158
O13 0.068 0.009 1.964
H14 3.006 0.279 0.790
H15 -1.041 -0.010 0.288
H16 -4.282 0.008 -0.662
H17 1.962 2.082 -0.714
H18 1.379 -0.950 3.538
O19 -2.478 -1.141 -2.278
C20 2.130 0.874 1.041
H21 -0.043 -1.204 -2.203
C22 1.378 1.309 -0.212
N23 -1.133 -0.253 -0.686

Bonds of each atom but hydrogen, with their lengths:
C2: H1 1.088, H9 1.088, C12 1.508, H16 1.087
C5: O6 1.342, O13 1.208, C20 1.502
O6: C5 1.342, H18 0.966
C7: C11 1.335, H21 1.081, N23 1.400
O10: H8 0.961, C11 1.376
C11: C7 1.335, O10 1.376, C22 1.492
C12: C2 1.508, O19 1.217, N23 1.365
O13: C5 1.208
O19: C12 1.217
C20: H4 1.092, C5 1.502, H14 1.088, C22 1.525
C22: H3 1.088, C11 1.492, H17 1.091, C20 1.525
N23: C7 1.400, C12 1.365, H15 1.008

Double bonds: C5=O13, C7=C11, C12=O19

SMILES: CC(=O)N/C=C(/O)CCC(=O)O

Atoms in the order of the SMILES: C2, C12, O19, N23, C7, C11, O10, C22, C20, C5, O13, O6